## Reaction enthalpies from bond strengths, calculated (isolated molecules, 298.15 K, bond dissociation enthalpies in kJ/mol, from a machine-learned potential, ±2 kJ/mol)

CC(=O)NC(C)(C)CS(C)(=O)=O + chlorine, ClCl → chloromethane, CCl + CC(=O)NC(C)(Cl)CS(C)(=O)=O: ΔH -82.8 kJ/mol
  broken: C-C in CC(=O)NC(C)(C)CS(C)(=O)=O 341.7, Cl-Cl in chlorine, ClCl 242.0
  formed: C-Cl in chloromethane, CCl 349.7, C-Cl in CC(=O)NC(C)(Cl)CS(C)(=O)=O 316.8

CC(=O)Nc1nc(C2CC2)co1 + hydrogen chloride, Cl → chloromethane, CCl + O=CNc1nc(C2CC2)co1: ΔH 64.9 kJ/mol
  broken: C-C in CC(=O)Nc1nc(C2CC2)co1 377.8, Cl-H in hydrogen chloride, Cl 431.1
  formed: C-Cl in chloromethane, CCl 349.7, C-H in O=CNc1nc(C2CC2)co1 394.3

NC(=O)c1ccc2cc(N)oc2c1 + hydrogen peroxide, OO → Nc1cc2ccc(C(=O)O)cc2o1 + hydroxylamine, NO: ΔH -106.5 kJ/mol
  broken: C-N in NC(=O)c1ccc2cc(N)oc2c1 406.5, O-O in hydrogen peroxide, OO 209.5
  formed: C-O in Nc1cc2ccc(C(=O)O)cc2o1 456.6, N-O in hydroxylamine, NO 265.9